Calculated conformers (isolated molecules, atoms numbered as in the SMILES, hydrogens last, ±0.4 kJ/mol)

**N#C[C@@](N)(CCO)CCCl**

conformer,shape,energy above the lowest (kJ/mol)
1,C2-C3-N4-H11 56°; C2-C3-C5-C6 175°; C3-C5-C6-O7 66°; C5-C6-O7-H17 -46°; C2-C3-C8-C9 -62°; hydrogen bond O7-H···N4 2.04 Å,0.00
2,C2-C3-N4-H11 -49°; C2-C3-C5-C6 -56°; C3-C5-C6-O7 -65°; C5-C6-O7-H17 -69°; C2-C3-C8-C9 63°; hydrogen bond N4-H···O7 2.11 Å,1.55
3,C2-C3-N4-H11 60°; C2-C3-C5-C6 58°; C3-C5-C6-O7 74°; C5-C6-O7-H17 -177°; C2-C3-C8-C9 -176°,4.25
4,C2-C3-N4-H11 70°; C2-C3-C5-C6 -55°; C3-C5-C6-O7 -66°; C5-C6-O7-H17 -70°; C2-C3-C8-C9 86°; hydrogen bond N4-H···O7 2.11 Å,5.58
5,C2-C3-N4-H11 -67°; C2-C3-C5-C6 -64°; C3-C5-C6-O7 176°; C5-C6-O7-H17 179°; C2-C3-C8-C9 45°,9.27

**CC/C(C)=C/[Si](C)(C)C**

conformer,shape,energy above the lowest (kJ/mol)
1,C1-C2-C3-C4 -180°; C3-C5-Si6-C7 62°,0.00
2,C1-C2-C3-C4 68°; C3-C5-Si6-C7 -59°,1.53

**CC/C(C)=C\[Si](C)(C)C**

conformer,shape,energy above the lowest (kJ/mol)
1,C1-C2-C3-C4 -73°; C3-C5-Si6-C7 67°,0.00
2,C1-C2-C3-C4 -80°; C3-C5-Si6-C7 37°,4.20
3,C1-C2-C3-C4 87°; C3-C5-Si6-C7 -145°,4.20

**CSCC(=O)C[C@@H](O)OC(F)(F)F**

conformer,shape,energy above the lowest (kJ/mol)
1,C1-S2-C3-C4 67°; S2-C3-C4-O5 -106°; C3-C4-C6-C7 -125°; C4-C6-C7-O8 58°; C6-C7-O8-H22 34°,0.00
2,C1-S2-C3-C4 -68°; S2-C3-C4-O5 106°; C3-C4-C6-C7 -141°; C4-C6-C7-O8 -61°; C6-C7-O8-H22 44°; hydrogen bond O8-H···O5 1.92 Å,1.13
3,C1-S2-C3-C4 68°; S2-C3-C4-O5 -104°; C3-C4-C6-C7 113°; C4-C6-C7-O8 178°; C6-C7-O8-H22 -172°,1.95
4,C1-S2-C3-C4 67°; S2-C3-C4-O5 -103°; C3-C4-C6-C7 158°; C4-C6-C7-O8 171°; C6-C7-O8-H22 -175°,2.79
5,C1-S2-C3-C4 63°; S2-C3-C4-O5 -110°; C3-C4-C6-C7 33°; C4-C6-C7-O8 58°; C6-C7-O8-H22 -177°,6.67

**C#CN1C[C@@H](C(C)C)CC1=O**

conformer,shape,energy above the lowest (kJ/mol)
1,C4-C5-C6-C7 -58°,0.00
2,C4-C5-C6-C7 56°,3.89
3,C4-C5-C6-C7 -173°,3.92
4,C4-C5-C6-C7 64°,6.43
5,C4-C5-C6-C7 -62°,6.86

**C[Si](C)(CC(F)(F)F)NC[C@@]1(CO)S[C@H](OC(F)(F)F)O[C@@]1(O)F**

conformer,shape,energy above the lowest (kJ/mol)
1,C1-Si2-C4-C5 -154°; Si2-C4-C5-F6 -53°; C1-Si2-N9-C10 -50°; Si2-N9-C10-C11 -138°; N9-C10-C11-C12 -55°; hydrogen bond O13-H···O23 2.15 Å,0.00
2,C1-Si2-C4-C5 173°; Si2-C4-C5-F6 172°; C1-Si2-N9-C10 -163°; Si2-N9-C10-C11 122°; N9-C10-C11-C12 -161°; hydrogen bond O13-H···O16 2.05 Å; hydrogen bond O23-H···O13 1.98 Å,0.71
3,C1-Si2-C4-C5 -42°; Si2-C4-C5-F6 68°; C1-Si2-N9-C10 36°; Si2-N9-C10-C11 142°; N9-C10-C11-C12 -67°; hydrogen bond O23-H···O13 1.76 Å,2.45
4,C1-Si2-C4-C5 79°; Si2-C4-C5-F6 -50°; C1-Si2-N9-C10 -169°; Si2-N9-C10-C11 -136°; N9-C10-C11-C12 -66°; hydrogen bond O23-H···O13 1.81 Å,5.95
5,C1-Si2-C4-C5 67°; Si2-C4-C5-F6 -178°; C1-Si2-N9-C10 173°; Si2-N9-C10-C11 143°; N9-C10-C11-C12 66°,11.29